## Vibrations of CC(C)OS(C)(=O)=O, C4H10O3S, calculated (gas phase, harmonic)

Harmonic vibrations (cm^-1): 19, 50, 157, 202, 229, 263, 268, 296, 362, 374, 433, 519, 526, 558, 762, 805, 906, 942, 957, 966, 987, 998, 1134, 1179, 1212, 1221, 1366, 1370, 1389, 1411, 1417, 1429, 1465, 1468, 1490, 1495, 1502, 1519, 3046, 3049, 3076, 3076, 3123, 3132, 3142, 3145, 3181, 3192
Zero-point energy: 92.6 kcal/mol
Entropy at 298.15 K (vibrations below 60 cm^-1 counted as 60): 401.0 J/(mol K)
Rotational constants (GHz): 3.037, 1.241, 1.125